## Computed enthalpies of isomers (gas phase, 298.15 K)

### C11H20OS (±2 kJ/mol)

isomer: enthalpy above the lowest of these (kJ/mol)
C1CC[C@@H]2CCCSCC[C@H]2OC1: 83
CO[C@@H]1CCS[C@H]2CCCC[C@@H]2C1: 47
CS[C@@H]1C[C@@H](C(C)(C)C)CCC1=O: 0

### C8H19N2P (±0.9 kJ/mol)

CP(C)[C@@H]1CCCC[C@@H]1NN: 2
CP(C)[C@@H]1CCCC[C@H]1NN: 0

### C8H15N5OSi (±1 kJ/mol)

C[Si](C)(CCN)O/N=C\c1nccnn1: 13
C[Si](C)(CCN)O/N=C/c1nccnn1: 0